# Vibrations (calculated, isolated molecules, harmonic)

## C[C@@H]1CC[C@@](C(=O)O)(C(=O)Oc2cc(B(O)O)co2)C1, C12H15BO7

Frequencies (harmonic, cm-1): 16, 21, 30, 36, 47, 68, 80, 91, 110, 139, 172, 179, 222, 250, 278, 305, 336, 337, 357, 375, 400, 430, 443, 481, 491, 560, 570, 588, 599, 602, 642, 654, 665, 700, 747, 759, 764, 785, 799, 824, 850, 859, 910, 943, 948, 958, 983, 1009, 1013, 1018, 1024, 1050, 1095, 1125, 1134, 1149, 1158, 1167, 1194, 1209, 1242, 1250, 1270, 1274, 1297, 1305, 1334, 1351, 1364, 1376, 1390, 1398, 1401, 1419, 1450, 1486, 1497, 1504, 1507, 1515, 1585, 1634, 1806, 1822, 3018, 3031, 3053, 3064, 3082, 3104, 3109, 3113, 3128, 3144, 3274, 3297, 3770, 3898, 3904
Zero-point energy: 719.0 kJ/mol
Entropy at 298.15 K (vibrations below 60 cm^-1 counted as 60): 605.1 J/(mol K)
Rotational constants (GHz): 0.655, 0.160, 0.150

## C[C@@H]1CC[C@](C(=O)O)(C(=O)Oc2cc(B(O)O)co2)C1, C12H15BO7

Frequencies (harmonic, cm-1): 15, 23, 35, 44, 50, 68, 84, 111, 124, 154, 164, 184, 228, 253, 307, 314, 339, 351, 358, 373, 402, 428, 451, 484, 503, 543, 567, 573, 598, 616, 639, 651, 660, 702, 743, 752, 769, 802, 809, 820, 842, 875, 911, 940, 954, 960, 984, 1002, 1012, 1020, 1034, 1079, 1081, 1094, 1127, 1150, 1163, 1174, 1180, 1216, 1233, 1244, 1252, 1274, 1308, 1320, 1333, 1349, 1364, 1380, 1385, 1392, 1395, 1417, 1450, 1488, 1501, 1505, 1509, 1513, 1590, 1636, 1806, 1817, 3029, 3032, 3044, 3075, 3077, 3106, 3109, 3114, 3132, 3136, 3292, 3295, 3767, 3862, 3892
Zero-point energy: 719.6 kJ/mol
Entropy at 298.15 K (vibrations below 60 cm^-1 counted as 60): 599.6 J/(mol K)
Rotational constants (GHz): 0.653, 0.165, 0.149

## C[C@@H]1CC[C@@H](C(=O)O[C@@H]2CCC[C@H]3CCCC[C@@H]32)C1, C17H28O2

Frequencies (harmonic, cm-1): 18, 28, 38, 50, 62, 115, 138, 161, 186, 200, 218, 231, 275, 302, 318, 331, 347, 360, 370, 379, 412, 429, 463, 486, 535, 575, 599, 644, 679, 722, 759, 778, 812, 833, 839, 851, 860, 872, 878, 893, 900, 926, 930, 943, 948, 976, 989, 1005, 1007, 1028, 1034, 1040, 1063, 1074, 1074, 1076, 1081, 1116, 1117, 1130, 1132, 1164, 1172, 1183, 1187, 1216, 1222, 1227, 1240, 1265, 1271, 1275, 1296, 1300, 1306, 1313, 1324, 1333, 1339, 1342, 1353, 1360, 1370, 1374, 1377, 1381, 1385, 1387, 1390, 1396, 1405, 1409, 1416, 1417, 1484, 1488, 1490, 1491, 1492, 1494, 1496, 1502, 1504, 1508, 1511, 1515, 1782, 2979, 2996, 3002, 3012, 3016, 3021, 3023, 3030, 3031, 3035, 3037, 3043, 3058, 3060, 3064, 3064, 3066, 3073, 3075, 3079, 3082, 3085, 3094, 3097, 3103, 3103, 3109, 3129
Zero-point energy: 1126.6 kJ/mol
Entropy at 298.15 K (vibrations below 60 cm^-1 counted as 60): 568.7 J/(mol K)
Rotational constants (GHz): 0.604, 0.217, 0.185

## C[C@@H]1CC[C@@H](C(=O)Oc2ccccn2)CC[C@H]1/C=N\C1(C)CC1, C19H26N2O2

Frequencies (harmonic, cm-1): 4, 21, 30, 39, 47, 57, 74, 95, 115, 146, 154, 192, 222, 240, 247, 261, 269, 276, 297, 309, 329, 336, 354, 388, 393, 418, 424, 443, 470, 518, 523, 543, 584, 621, 630, 632, 662, 710, 747, 759, 769, 785, 787, 846, 859, 869, 873, 885, 896, 920, 927, 940, 946, 948, 968, 981, 992, 1003, 1009, 1012, 1035, 1037, 1054, 1059, 1067, 1071, 1083, 1093, 1112, 1120, 1125, 1132, 1152, 1164, 1183, 1192, 1195, 1206, 1228, 1242, 1257, 1288, 1293, 1298, 1300, 1325, 1326, 1333, 1346, 1348, 1370, 1378, 1388, 1399, 1401, 1408, 1415, 1417, 1422, 1463, 1467, 1485, 1489, 1496, 1497, 1503, 1505, 1509, 1509, 1513, 1519, 1627, 1641, 1698, 1808, 2990, 3016, 3027, 3032, 3036, 3038, 3040, 3046, 3053, 3060, 3065, 3086, 3093, 3100, 3102, 3112, 3112, 3117, 3137, 3142, 3185, 3198, 3216, 3226, 3230, 3242
Zero-point energy: 1109.5 kJ/mol
Entropy at 298.15 K (vibrations below 60 cm^-1 counted as 60): 647.1 J/(mol K)
Rotational constants (GHz): 0.737, 0.096, 0.090

## C[C@@H]1CC[C@H](C(=O)Oc2ccccn2)CC[C@@H]1/C=N/C1(C)CC1, C19H26N2O2

Frequencies (harmonic, cm-1): 9, 22, 24, 38, 47, 62, 74, 90, 132, 143, 151, 172, 226, 235, 259, 270, 277, 284, 310, 317, 344, 345, 373, 394, 412, 419, 440, 448, 479, 500, 519, 536, 549, 618, 632, 639, 659, 736, 749, 773, 779, 787, 815, 832, 836, 858, 861, 885, 900, 919, 932, 942, 946, 952, 972, 981, 984, 998, 1006, 1009, 1011, 1037, 1045, 1060, 1064, 1068, 1070, 1089, 1098, 1120, 1122, 1139, 1158, 1164, 1174, 1197, 1198, 1204, 1227, 1252, 1259, 1284, 1290, 1306, 1317, 1319, 1326, 1342, 1345, 1349, 1363, 1379, 1388, 1395, 1400, 1412, 1417, 1420, 1426, 1459, 1467, 1484, 1494, 1496, 1497, 1502, 1503, 1503, 1508, 1512, 1515, 1627, 1640, 1716, 1808, 2982, 3003, 3022, 3022, 3023, 3030, 3032, 3034, 3046, 3060, 3071, 3085, 3094, 3104, 3105, 3107, 3113, 3120, 3147, 3151, 3184, 3198, 3216, 3230, 3240, 3252
Zero-point energy: 1109.7 kJ/mol
Entropy at 298.15 K (vibrations below 60 cm^-1 counted as 60): 644.9 J/(mol K)
Rotational constants (GHz): 0.642, 0.098, 0.097

## C[C@@H]1CC[C@H](C(=O)c2cc3cc(C(C)(C)C)cnc3o2)NC1, C18H24N2O2

Frequencies (harmonic, cm-1): 20, 34, 45, 54, 67, 96, 125, 141, 181, 201, 223, 230, 242, 255, 258, 281, 287, 300, 315, 341, 360, 366, 376, 399, 418, 422, 452, 464, 482, 485, 531, 556, 594, 641, 648, 650, 700, 711, 748, 781, 793, 805, 839, 854, 864, 874, 903, 922, 924, 946, 947, 950, 956, 963, 974, 985, 1002, 1026, 1045, 1050, 1055, 1083, 1101, 1125, 1131, 1149, 1176, 1179, 1210, 1226, 1240, 1247, 1249, 1281, 1283, 1298, 1311, 1316, 1341, 1350, 1364, 1368, 1377, 1384, 1395, 1399, 1401, 1402, 1418, 1420, 1432, 1481, 1485, 1488, 1490, 1490, 1494, 1497, 1502, 1510, 1513, 1514, 1519, 1528, 1602, 1628, 1652, 1740, 2896, 2931, 3019, 3029, 3030, 3034, 3034, 3039, 3053, 3074, 3078, 3104, 3106, 3106, 3110, 3113, 3114, 3116, 3118, 3128, 3189, 3210, 3269, 3558
Zero-point energy: 1037.2 kJ/mol
Entropy at 298.15 K (vibrations below 60 cm^-1 counted as 60): 611.5 J/(mol K)
Rotational constants (GHz): 0.908, 0.104, 0.099